**Electron affinities of radicals, computed (isolated molecules, 298.15 K, ±0.02 eV)**

| radical | anion | electron affinity (eV) |
| --- | --- | --- |
| O=C[CH]CCCl | O=C[CH-]CCCl | 2.162 |
| [C]#CCC(C)CC=O | [C-]#CCC(C)CC=O | 3.152 |
| C#CCC(C)[CH]C=O | C#CCC(C)[CH-]C=O | 2.049 |
| C=C(C)C(C)[CH]C=O | C=C(C)C(C)[CH-]C=O | 1.953 |
| C=CC(C)[CH]C=O | C=CC(C)[CH-]C=O | 1.911 |
| [CH2]C(=O)C(C)CC=O | [CH2-]C(=O)C(C)CC=O | 2.193 |
| C[C](CC=O)C(C)=O | CC(=O)[C-](C)CC=O | 1.931 |
| CC(=O)C(C)[CH]C=O | CC(=O)C(C)[CH-]C=O | 2.276 |
| [CH2]C(=O)CC(N)CC=O | [CH2-]C(=O)CC(N)CC=O | 2.211 |
| CC(=O)[CH]C(N)CC=O | CC(=O)[CH-]C(N)CC=O | 2.145 |
| CC(=O)CC([NH])CC=O | CC(=O)CC([NH-])CC=O | 1.575 |
| CC(=O)CC(N)[CH]C=O | CC(=O)CC(N)[CH-]C=O | 2.235 |
| [CH2]C(=O)NC(C)CC=O | [CH2-]C(=O)NC(C)CC=O | 1.824 |
| CC(=O)[N]C(C)CC=O | CC(=O)[N-]C(C)CC=O | 3.045 |
| CC(=O)NC(C)[CH]C=O | CC(=O)NC(C)[CH-]C=O | 2.469 |
| [CH2]C(=O)NCCCC=O | [CH2-]C(=O)NCCCC=O | 1.791 |
| CC(=O)[N]CCCC=O | CC(=O)[N-]CCCC=O | 2.871 |
| CC(=O)NCC[CH]C=O | CC(=O)NCC[CH-]C=O | 2.504 |
| [CH2]C(=O)OC(C)CC=O | [CH2-]C(=O)OC(C)CC=O | 2.073 |
| CC(=O)OC(C)[CH]C=O | CC(=O)OC(C)[CH-]C=O | 2.179 |
| CC(C)C(C)[CH]C=O | CC(C)C(C)[CH-]C=O | 1.854 |
| CC(C)CC([NH])CC=O | CC(C)CC([NH-])CC=O | 1.379 |
| CC(C)CC(N)[CH]C=O | CC(C)CC(N)[CH-]C=O | 2.074 |